# Calculated bond strengths (gas phase, 298.15 K, machine-learned potential, ±2 kJ/mol)

## CC(C)N1C=CNC=C1

| bond | radicals formed | bond dissociation enthalpy (kJ/mol) |
| --- | --- | --- |
| C-C | methyl radical ([CH3]) + C[CH]N1C=CNC=C1 | 333.7 |
| C-N | isopropyl radical (C[CH]C) + C1=CNC=C[N]1 | 194.0 |
| C-H | [CH2]C(C)N1C=CNC=C1 + hydrogen atom ([H]) | 424.2 |
| C-H | C[C](C)N1C=CNC=C1 + hydrogen atom ([H]) | 378.1 |
| C-H | CC(C)N1[C]=CNC=C1 + hydrogen atom ([H]) | 405.9 |
| C-H | CC(C)N1C=[C]NC=C1 + hydrogen atom ([H]) | 410.3 |
| N-H | CC(C)N1C=C[N]C=C1 + hydrogen atom ([H]) | 256.2 |

## CCN1C=CNC=C1

| bond | radicals formed | bond dissociation enthalpy (kJ/mol) |
| --- | --- | --- |
| C-C | methyl radical ([CH3]) + [CH2]N1C=CNC=C1 | 331.0 |
| C-N | ethyl radical ([CH2]C) + C1=CNC=C[N]1 | 196.2 |
| C-H | [CH2]CN1C=CNC=C1 + hydrogen atom ([H]) | 425.8 |
| C-H | C[CH]N1C=CNC=C1 + hydrogen atom ([H]) | 375.3 |
| C-H | CCN1[C]=CNC=C1 + hydrogen atom ([H]) | 408.2 |
| C-H | CCN1C=[C]NC=C1 + hydrogen atom ([H]) | 409.8 |
| N-H | CCN1C=C[N]C=C1 + hydrogen atom ([H]) | 255.2 |